Conformers (calculated, gas phase, atoms numbered as in the SMILES, hydrogens last, from a machine-learned potential, ±0.1 kcal/mol)

C[C@@H](/C=N/O)[C@H]1CCCC[C@@H]1NN

conformer	shape	ΔE (kcal/mol)
1	C1-C2-C3-N4 -118°; C3-N4-O5-H19 -179°; C1-C2-C6-C7 36°; C10-C11-N12-N13 -70°; C11-N12-N13-H31 -104°; C2 on C6 equatorial; N12 on C11 equatorial	0.00
2	C1-C2-C3-N4 134°; C3-N4-O5-H19 179°; C1-C2-C6-C7 -53°; C10-C11-N12-N13 62°; C11-N12-N13-H31 -89°; C2 on C6 equatorial; N12 on C11 equatorial	0.22
3	C1-C2-C3-N4 -126°; C3-N4-O5-H19 -180°; C1-C2-C6-C7 147°; C10-C11-N12-N13 61°; C11-N12-N13-H31 -88°; C2 on C6 equatorial; N12 on C11 equatorial	0.27
4	C1-C2-C3-N4 -99°; C3-N4-O5-H19 179°; C1-C2-C6-C7 44°; C10-C11-N12-N13 129°; C11-N12-N13-H31 88°; C2 on C6 equatorial; N12 on C11 equatorial; hydrogen bond N13-H···N4 2.16 Å	0.71
5	C1-C2-C3-N4 74°; C3-N4-O5-H19 177°; C1-C2-C6-C7 40°; C10-C11-N12-N13 59°; C11-N12-N13-H31 -88°; C2 on C6 equatorial; N12 on C11 equatorial	1.26

C[C@@H](/C=N/O)[C@H]1CCCC[C@H]1NN

conformer	shape	ΔE (kcal/mol)
1	C1-C2-C3-N4 -123°; C3-N4-O5-H19 -177°; C1-C2-C6-C7 69°; C10-C11-N12-N13 -69°; C11-N12-N13-H31 158°; C2 on C6 equatorial; N12 on C11 axial	0.00
2	C1-C2-C3-N4 8°; C3-N4-O5-H19 -179°; C1-C2-C6-C7 -179°; C10-C11-N12-N13 -69°; C11-N12-N13-H31 -30°; C2 on C6 equatorial; N12 on C11 axial	1.84
3	C1-C2-C3-N4 97°; C3-N4-O5-H19 -179°; C1-C2-C6-C7 59°; C10-C11-N12-N13 -69°; C11-N12-N13-H31 87°; C2 on C6 equatorial; N12 on C11 axial	2.57
4	C1-C2-C3-N4 -1°; C3-N4-O5-H19 -180°; C1-C2-C6-C7 173°; C10-C11-N12-N13 -124°; C11-N12-N13-H31 32°; C2 on C6 equatorial; N12 on C11 axial; hydrogen bond N13-H···N4 2.24 Å	2.63
5	C1-C2-C3-N4 -116°; C3-N4-O5-H19 180°; C1-C2-C6-C7 -171°; C10-C11-N12-N13 -65°; C11-N12-N13-H31 158°; C2 on C6 equatorial; N12 on C11 axial	4.16

C[C@@H]1N[C@@](F)(NO)N[C@@H]1[N+](=O)[O-]

conformer	shape	ΔE (kcal/mol)
1	N3-C4-N6-O7 -45°; C4-N6-O7-H19 -109°; N8-C9-N10-O11 168°	0.00
2	N3-C4-N6-O7 170°; C4-N6-O7-H19 109°; N8-C9-N10-O11 -9°	0.05
3	N3-C4-N6-O7 50°; C4-N6-O7-H19 116°; N8-C9-N10-O11 152°	0.28
4	N3-C4-N6-O7 46°; C4-N6-O7-H19 109°; N8-C9-N10-O11 -14°; hydrogen bond N3-H···O7 2.18 Å	0.64
5	N3-C4-N6-O7 68°; C4-N6-O7-H19 -130°; N8-C9-N10-O11 -14°	1.08

C[C@@H]1N[C@](F)(NO)N[C@@H]1[N+](=O)[O-]

conformer	shape	ΔE (kcal/mol)
1	N3-C4-N6-O7 -166°; C4-N6-O7-H19 -108°; N8-C9-N10-O11 160°	0.00
2	N3-C4-N6-O7 -44°; C4-N6-O7-H19 -85°; N8-C9-N10-O11 154°; hydrogen bond N3-H···O7 2.16 Å	1.36
3	N3-C4-N6-O7 -174°; C4-N6-O7-H19 -102°; N8-C9-N10-O11 -32°; hydrogen bond N6-H···O11 2.17 Å	1.89
4	N3-C4-N6-O7 -52°; C4-N6-O7-H19 35°; N8-C9-N10-O11 -27°; hydrogen bond O7-H···N3 2.26 Å	4.36

COCc1noc(O)c1N(C#N)O/C(N)=N/O

conformer	shape	ΔE (kcal/mol)
1	C1-O2-C3-C4 167°; O2-C3-C4-N5 136°; O6-C7-O8-H23 -163°; C7-C9-N10-C11 141°; C9-N10-O13-C14 100°; hydrogen bond O8-H···N16 1.73 Å	0.00
2	C1-O2-C3-C4 -69°; O2-C3-C4-N5 129°; O6-C7-O8-H23 -162°; C7-C9-N10-C11 138°; C9-N10-O13-C14 99°; hydrogen bond O8-H···N16 1.74 Å	0.41
3	C1-O2-C3-C4 166°; O2-C3-C4-N5 107°; O6-C7-O8-H23 161°; C7-C9-N10-C11 -140°; C9-N10-O13-C14 -101°; hydrogen bond O8-H···N16 1.74 Å	2.40
4	C1-O2-C3-C4 -69°; O2-C3-C4-N5 135°; O6-C7-O8-H23 -162°; C7-C9-N10-C11 140°; C9-N10-O13-C14 74°	5.43
5	C1-O2-C3-C4 70°; O2-C3-C4-N5 -128°; O6-C7-O8-H23 167°; C7-C9-N10-C11 29°; C9-N10-O13-C14 -93°	8.51

NC(=O)c1cncc2c(O)c(CCCc3nnno3)cnc12

conformer	shape	ΔE (kcal/mol)
1	H23-N1-C2-O3 -180°; N1-C2-C4-C5 179°; C8-C9-O10-H27 177°; C9-C11-C12-C13 76°; C11-C12-C13-C14 -160°; hydrogen bond N1-H···N21 1.93 Å; hydrogen bond O10-H···N16 1.94 Å	0.00
2	H23-N1-C2-O3 -1°; N1-C2-C4-C5 178°; C8-C9-O10-H27 167°; C9-C11-C12-C13 103°; C11-C12-C13-C14 -64°; hydrogen bond N1-H···N21 1.93 Å; hydrogen bond O10-H···N16 1.89 Å	0.33
3	H23-N1-C2-O3 179°; N1-C2-C4-C5 -179°; C8-C9-O10-H27 -3°; C9-C11-C12-C13 77°; C11-C12-C13-C14 63°; hydrogen bond N1-H···N21 1.93 Å	4.70
4	H23-N1-C2-O3 178°; N1-C2-C4-C5 -177°; C8-C9-O10-H27 2°; C9-C11-C12-C13 96°; C11-C12-C13-C14 -61°; hydrogen bond N1-H···N21 1.93 Å	4.97